Calculated tautomers (isolated molecules, 298.15 K, ±3 kJ/mol):

| tautomer A | tautomer B | ΔH (A to B) (kJ/mol) | ΔG (A to B) (kJ/mol) |
| --- | --- | --- | --- |
| C=Cc1cccc(C(=O)NCC=O)c1 | C=Cc1cccc(C(O)=NCC=O)c1 | 60 | 63 |
| C=Cc1cccc(C(=O)NCC=O)c1 | C=Cc1cccc(C(O)=NC=CO)c1 | 65 | 67 |
| C=Cc1cccc(C(=O)NCC=O)c1 | C=Cc1cccc(C(=O)NC=CO)c1 | 17 | 21 |